# Electron affinities of radicals, calculated (isolated molecules, 298.15 K, ±0.5 kcal/mol)

radical,anion,electron affinity (kcal/mol)
CC(=O)NC=C[CH]C#N,CC(=O)NC=C[CH-]C#N,43.0
[CH2]C(=O)NC=CCC#N,[CH2-]C(=O)NC=CCC#N,49.7
CC(=O)[N]C=CCC#N,CC(=O)[N-]C=CCC#N,66.1